## Reaction thermochemistry (computed, gas phase, 298.15 K, ±3 kJ/mol)

reaction,type,heat of reaction (kJ/mol)
O=C1CCC(F)CC1Cc1cccc([N+](=O)[O-])c1 + water (O) ⇌ O=C1CCC(F)CC1Cc1ccccc1 + nitric acid (O[N+](=O)[O-]),reverse of the nitration of the aromatic ring with nitric acid,128.9
CC1CC(F)CCC1=O + toluene (Cc1ccccc1) ⇌ O=C1CCC(F)CC1Cc1ccccc1 + methane (C),reverse of the exchange of groups with methane,-12.8
O=C1CCC(F)CC1(Cl)Cc1ccccc1 + hydrogen chloride (Cl) ⇌ O=C1CCC(F)CC1Cc1ccccc1 + chlorine (ClCl),reverse of the chlorination of a saturated carbon,121.5
OC1CCC(F)CC1Cc1ccccc1 ⇌ O=C1CCC(F)CC1Cc1ccccc1 + hydrogen ([H][H]),reverse of the hydrogenation of the C=O bond,64.3
C#CN(C(=O)OC)C(F)F + water (O) ⇌ C#CN(C(=O)O)C(F)F + methanol (CO),reverse of the esterification with methanol,22.2
C=CN(C(=O)O)C(F)F ⇌ C#CN(C(=O)O)C(F)F + hydrogen ([H][H]),reverse of the hydrogenation of the C#C bond to C=C,209.1
C#CN(C(=O)O)C(F)(F)Cl + hydrogen chloride (Cl) ⇌ C#CN(C(=O)O)C(F)F + chlorine (ClCl),reverse of the chlorination of a saturated carbon,89.7
C#CNC(F)F + O=C(O)O ⇌ C#CN(C(=O)O)C(F)F + water (O),reverse of the hydrolysis of the C(=O)-N bond,4.0
methanol (CO) + O=C(O)C1CCC(S)C1 ⇌ COC(=O)C1CCC(S)C1 + water (O),reverse of the hydrolysis of the C(=O)-O bond,-21.2
CC1CCC(S)C1 + methyl formate (COC=O) ⇌ COC(=O)C1CCC(S)C1 + methane (C),reverse of the exchange of groups with methane,-40.2
COC(=O)C1CCC(S)(Cl)C1 + hydrogen chloride (Cl) ⇌ COC(=O)C1CCC(S)C1 + chlorine (ClCl),reverse of the chlorination of a saturated carbon,127.3
COC(=O)C1(Cl)CCC(S)C1 + hydrogen chloride (Cl) ⇌ COC(=O)C1CCC(S)C1 + chlorine (ClCl),reverse of the chlorination of a saturated carbon,115.9